# Bond dissociation enthalpies (calculated, isolated molecules, 298.15 K, from a machine-learned potential, ±0.02 eV)

## Clc1ccc2cc(C3CC3)oc2c1

| bond | radicals formed | bond dissociation enthalpy (eV) |
| --- | --- | --- |
| C-Cl | [Cl] + [c]1ccc2cc(C3CC3)oc2c1 | 4.202 |
| C-C | Clc1ccc2c[c]oc2c1 + [CH]1CC1 | 5.298 |
| C-H | Clc1[c]cc2cc(C3CC3)oc2c1 + [H] | 4.979 |
| C-H | Clc1c[c]c2cc(C3CC3)oc2c1 + [H] | 4.924 |
| C-H | Clc1ccc2[c]c(C3CC3)oc2c1 + [H] | 5.210 |
| C-H | Clc1ccc2cc([C]3CC3)oc2c1 + [H] | 4.130 |
| C-H | Clc1ccc2cc(C3[CH]C3)oc2c1 + [H] | 4.734 |
| C-H | Clc1[c]c2oc(C3CC3)cc2cc1 + [H] | 5.060 |

## COc1ccc(CPc2cccs2)cc1

| bond | radicals formed | bond dissociation enthalpy (eV) |
| --- | --- | --- |
| C-O | [CH3] + [O]c1ccc(CPc2cccs2)cc1 | 2.747 |
| C-O | C[O] + [c]1ccc(CPc2cccs2)cc1 | 4.411 |
| C-C | COc1cc[c]cc1 + [CH2]Pc1cccs1 | 4.373 |
| C-P | [CH2]c1ccc(OC)cc1 + [PH]c1cccs1 | 2.427 |
| C-P | COc1ccc(C[PH])cc1 + [c]1cccs1 | 4.052 |
| C-H | [CH2]Oc1ccc(CPc2cccs2)cc1 + [H] | 4.224 |
| C-H | COc1[c]cc(CPc2cccs2)cc1 + [H] | 4.878 |
| C-H | COc1c[c]c(CPc2cccs2)cc1 + [H] | 4.886 |
| C-H | COc1ccc([CH]Pc2cccs2)cc1 + [H] | 3.773 |
| P-H | COc1ccc(C[P]c2cccs2)cc1 + [H] | 3.363 |
| C-H | COc1ccc(CPc2[c]ccs2)cc1 + [H] | 5.015 |
| C-H | COc1ccc(CPc2c[c]cs2)cc1 + [H] | 5.002 |
| C-H | COc1ccc(CPc2cc[c]s2)cc1 + [H] | 5.055 |

## CCC1CCNCC1

| bond | radicals formed | bond dissociation enthalpy (eV) |
| --- | --- | --- |
| C-C | [CH3] + [CH2]C1CCNCC1 | 3.880 |
| C-C | [CH2]C + [CH]1CCNCC1 | 3.812 |
| C-H | [CH2]CC1CCNCC1 + [H] | 4.375 |
| C-H | C[CH]C1CCNCC1 + [H] | 4.282 |
| C-H | CC[C]1CCNCC1 + [H] | 4.236 |
| C-H | CCC1[CH]CNCC1 + [H] | 4.346 |
| C-H | CCC1C[CH]NCC1 + [H] | 3.985 |
| N-H | CCC1CC[N]CC1 + [H] | 4.126 |

## Nc1ccc(C(O)C(O)C=O)cc1

| bond | radicals formed | bond dissociation enthalpy (eV) |
| --- | --- | --- |
| C-N | [NH2] + O=CC(O)C(O)c1cc[c]cc1 | 4.534 |
| C-C | Nc1cc[c]cc1 + O=CC(O)[CH]O | 4.350 |
| C-O | Nc1ccc([CH]C(O)C=O)cc1 + [OH] | 3.694 |
| C-C | Nc1ccc([CH]O)cc1 + O=C[CH]O | 2.529 |
| C-O | Nc1ccc(C(O)[CH]C=O)cc1 + [OH] | 3.902 |
| C-C | Nc1ccc(C(O)[CH]O)cc1 + [CH]=O | 3.525 |
| N-H | [NH]c1ccc(C(O)C(O)C=O)cc1 + [H] | 3.948 |
| C-H | Nc1[c]cc(C(O)C(O)C=O)cc1 + [H] | 4.912 |
| C-H | Nc1c[c]c(C(O)C(O)C=O)cc1 + [H] | 4.894 |
| C-H | Nc1ccc([C](O)C(O)C=O)cc1 + [H] | 3.609 |
| O-H | Nc1ccc(C([O])C(O)C=O)cc1 + [H] | 4.669 |
| C-H | Nc1ccc(C(O)[C](O)C=O)cc1 + [H] | 3.512 |
| O-H | Nc1ccc(C(O)C([O])C=O)cc1 + [H] | 4.775 |
| C-H | Nc1ccc(C(O)C(O)[C]=O)cc1 + [H] | 4.017 |

## O=C(O)CC(=O)OCCl

| bond | radicals formed | bond dissociation enthalpy (eV) |
| --- | --- | --- |
| C-O | O=[C]CC(=O)OCCl + [OH] | 4.744 |
| C-C | O=[C]O + [CH2]C(=O)OCCl | 3.723 |
| C-C | [CH2]C(=O)O + O=[C]OCCl | 3.800 |
| C-O | O=[C]CC(=O)O + [O]CCl | 4.190 |
| C-O | [O]C(=O)CC(=O)O + [CH2]Cl | 3.800 |
| C-Cl | [CH2]OC(=O)CC(=O)O + [Cl] | 3.586 |
| O-H | [O]C(=O)CC(=O)OCCl + [H] | 4.817 |
| C-H | O=C(O)[CH]C(=O)OCCl + [H] | 4.063 |
| C-H | O=C(O)CC(=O)O[CH]Cl + [H] | 4.297 |

## CS(=O)(=O)CNc1cccc(Cl)c1

| bond | radicals formed | bond dissociation enthalpy (eV) |
| --- | --- | --- |
| C-S | [CH3] + O=[S](=O)CNc1cccc(Cl)c1 | 2.983 |
| C-S | C[S](=O)=O + [CH2]Nc1cccc(Cl)c1 | 2.739 |
| C-N | [CH2]S(C)(=O)=O + [NH]c1cccc(Cl)c1 | 3.338 |
| C-N | CS(=O)(=O)C[NH] + Clc1c[c]ccc1 | 4.415 |
| C-Cl | CS(=O)(=O)CNc1c[c]ccc1 + [Cl] | 4.198 |
| C-H | [CH2]S(=O)(=O)CNc1cccc(Cl)c1 + [H] | 4.523 |
| C-H | CS(=O)(=O)[CH]Nc1cccc(Cl)c1 + [H] | 3.819 |
| N-H | CS(=O)(=O)C[N]c1cccc(Cl)c1 + [H] | 3.887 |
| C-H | CS(=O)(=O)CNc1[c]ccc(Cl)c1 + [H] | 4.897 |
| C-H | CS(=O)(=O)CNc1c[c]cc(Cl)c1 + [H] | 4.900 |
| C-H | CS(=O)(=O)CNc1cc[c]c(Cl)c1 + [H] | 5.015 |
| C-H | CS(=O)(=O)CNc1[c]c(Cl)ccc1 + [H] | 4.933 |

## C#CCC(=O)CCc1ccccc1

| bond | radicals formed | bond dissociation enthalpy (eV) |
| --- | --- | --- |
| C-C | [C]#C + [CH2]C(=O)CCc1ccccc1 | 5.133 |
| C-C | C#C[CH2] + O=[C]CCc1ccccc1 | 3.114 |
| C-C | C#CC[C]=O + [CH2]Cc1ccccc1 | 3.739 |
| C-C | C#CCC([CH2])=O + [CH2]c1ccccc1 | 3.124 |
| C-C | C#CCC(=O)C[CH2] + [c]1ccccc1 | 4.467 |
| C-H | [C]#CCC(=O)CCc1ccccc1 + [H] | 5.800 |
| C-H | C#C[CH]C(=O)CCc1ccccc1 + [H] | 3.651 |
| C-H | C#CCC(=O)[CH]Cc1ccccc1 + [H] | 3.964 |
| C-H | C#CCC(=O)C[CH]c1ccccc1 + [H] | 3.807 |
| C-H | C#CCC(=O)CCc1[c]cccc1 + [H] | 4.881 |
| C-H | C#CCC(=O)CCc1c[c]ccc1 + [H] | 4.878 |
| C-H | C#CCC(=O)CCc1cc[c]cc1 + [H] | 4.893 |